Reaction enthalpies from bond strengths, computed (isolated molecules, 298.15 K, bond dissociation enthalpies in kJ/mol, machine-learned potential, ±2 kJ/mol):

C=CCC(=O)NCC(C)C + chloromethane (CCl) → C=CCC(=O)NC + CC(C)CCl: ΔH 1.8 kJ/mol
  broken: N-C in C=CCC(=O)NCC(C)C 408.1, C-Cl in chloromethane (CCl) 349.7
  formed: N-C in C=CCC(=O)NC 398.3, C-Cl in CC(C)CCl 357.7